Effects of one substituent (calculated, gas phase, 298.15 K, ±2 kJ/mol):

Bond dissociation enthalpy:

substituent: molecule; product; bond dissociation enthalpy (kJ/mol)
isopropyl: CC(C)CNC(=O)CC(=O)N=[N+]=[N-]; CC(C)CN[C]=O + [CH2]C(=O)N=[N+]=[N-]; 348.5
bromo: [N-]=[N+]=NC(=O)CC(=O)NCBr; [CH2]C(=O)N=[N+]=[N-] + O=[C]NCBr; 353.0
vinyl: C=CCNC(=O)CC(=O)N=[N+]=[N-]; C=CCN[C]=O + [CH2]C(=O)N=[N+]=[N-]; 346.5
aminomethyl: [N-]=[N+]=NC(=O)CC(=O)NCCN; [CH2]C(=O)N=[N+]=[N-] + NCCN[C]=O; 342.0
H: CNC(=O)CC(=O)N=[N+]=[N-]; CN[C]=O + [CH2]C(=O)N=[N+]=[N-]; 348.0
phenyl: [N-]=[N+]=NC(=O)CC(=O)NCc1ccccc1; [CH2]C(=O)N=[N+]=[N-] + O=[C]NCc1ccccc1; 348.4
formyl: [N-]=[N+]=NC(=O)CC(=O)NCC=O; [CH2]C(=O)N=[N+]=[N-] + O=[C]NCC=O; 347.1

nitro: CN(C)c1nccc([N+](=O)[O-])n1; CN(C)c1n[c]cc([N+](=O)[O-])n1 + [H]; 447.4
cyclopropyl: CN(C)c1nccc(C2CC2)n1; CN(C)c1n[c]cc(C2CC2)n1 + [H]; 435.7
amino: CN(C)c1nccc(N)n1; CN(C)c1n[c]cc(N)n1 + [H]; 445.0
dimethylamino: CN(C)c1ccnc(N(C)C)n1; CN(C)c1c[c]nc(N(C)C)n1 + [H]; 444.2
tert-butyl: CN(C)c1nccc(C(C)(C)C)n1; CN(C)c1n[c]cc(C(C)(C)C)n1 + [H]; 441.7
cyano: CN(C)c1nccc(C#N)n1; CN(C)c1n[c]cc(C#N)n1 + [H]; 444.4
acetyl: CC(=O)c1ccnc(N(C)C)n1; CC(=O)c1c[c]nc(N(C)C)n1 + [H]; 443.8
bromo: CN(C)c1nccc(Br)n1; CN(C)c1n[c]cc(Br)n1 + [H]; 444.3
chloro: CN(C)c1nccc(Cl)n1; CN(C)c1n[c]cc(Cl)n1 + [H]; 445.3
hydroxymethyl: CN(C)c1nccc(CO)n1; CN(C)c1n[c]cc(CO)n1 + [H]; 444.9
benzyl: CN(C)c1nccc(Cc2ccccc2)n1; CN(C)c1n[c]cc(Cc2ccccc2)n1 + [H]; 441.9
acetoxy: CC(=O)Oc1ccnc(N(C)C)n1; CC(=O)Oc1c[c]nc(N(C)C)n1 + [H]; 446.2
H: CN(C)c1ncccn1; CN(C)c1n[c]ccn1 + [H]; 441.6
hydroxy: CN(C)c1nccc(O)n1; CN(C)c1n[c]cc(O)n1 + [H]; 447.4
methylthio: CSc1ccnc(N(C)C)n1; CSc1c[c]nc(N(C)C)n1 + [H]; 444.8
trifluoromethyl: CN(C)c1nccc(C(F)(F)F)n1; CN(C)c1n[c]cc(C(F)(F)F)n1 + [H]; 444.4
vinyl: C=Cc1ccnc(N(C)C)n1; C=Cc1c[c]nc(N(C)C)n1 + [H]; 442.4
isopropyl: CC(C)c1ccnc(N(C)C)n1; CC(C)c1c[c]nc(N(C)C)n1 + [H]; 441.8
acetamido: CC(=O)Nc1ccnc(N(C)C)n1; CC(=O)Nc1c[c]nc(N(C)C)n1 + [H]; 446.3
carboxy: CN(C)c1nccc(C(=O)O)n1; CN(C)c1n[c]cc(C(=O)O)n1 + [H]; 446.1
carbamoyl: CN(C)c1nccc(C(N)=O)n1; CN(C)c1n[c]cc(C(N)=O)n1 + [H]; 444.9
methylsulfonyl: CN(C)c1nccc(S(C)(=O)=O)n1; CN(C)c1n[c]cc(S(C)(=O)=O)n1 + [H]; 443.8
fluoro: CN(C)c1nccc(F)n1; CN(C)c1n[c]cc(F)n1 + [H]; 447.8
methoxycarbonyl: COC(=O)c1ccnc(N(C)C)n1; COC(=O)c1c[c]nc(N(C)C)n1 + [H]; 444.3
methoxy: COc1ccnc(N(C)C)n1; COc1c[c]nc(N(C)C)n1 + [H]; 447.4
mercapto: CN(C)c1nccc(S)n1; CN(C)c1n[c]cc(S)n1 + [H]; 444.1
ethyl: CCc1ccnc(N(C)C)n1; CCc1c[c]nc(N(C)C)n1 + [H]; 441.9
formyl: CN(C)c1nccc(C=O)n1; CN(C)c1n[c]cc(C=O)n1 + [H]; 444.1
phenyl: CN(C)c1nccc(-c2ccccc2)n1; CN(C)c1n[c]cc(-c2ccccc2)n1 + [H]; 443.3
ethynyl: C#Cc1ccnc(N(C)C)n1; C#Cc1c[c]nc(N(C)C)n1 + [H]; 443.5
aminomethyl: CN(C)c1nccc(CN)n1; CN(C)c1n[c]cc(CN)n1 + [H]; 441.8

Proton affinity:

substituent: molecule; product; proton affinity (kJ/mol)
silyl: C=NC(=O)C[SiH3]; C=[NH+]C(=O)C[SiH3]; 873.5
acetamido: C=NC(=O)CNC(C)=O; C=[NH+]C(=O)CNC(C)=O; 910.2
aminomethyl: C=NC(=O)CCN; C=[NH+]C(=O)CCN; 921.7
dimethylamino: C=NC(=O)CN(C)C; C=[NH+]C(=O)CN(C)C; 907.4
chloro: C=NC(=O)CCl; C=[NH+]C(=O)CCl; 849.0
propargyl: C#CCCC(=O)N=C; C#CCCC(=O)[NH+]=C; 885.4
isopropyl: C=NC(=O)CC(C)C; C=[NH+]C(=O)CC(C)C; 876.7
oxiranyl: C=NC(=O)CC1CO1; C=[NH+]C(=O)CC1CO1; 895.9
phenoxy: C=NC(=O)COc1ccccc1; C=[NH+]C(=O)COc1ccccc1; 878.3
propynyl: C=NC(=O)CC#CC; C=[NH+]C(=O)CC#CC; 883.1
mercapto: C=NC(=O)CS; C=[NH+]C(=O)CS; 848.7
dihydroxyboryl: C=NC(=O)CB(O)O; C=[NH+]C(=O)CB(O)O; 888.1
4-(trifluoromethyl)phenyl: C=NC(=O)Cc1ccc(C(F)(F)F)cc1; C=[NH+]C(=O)Cc1ccc(C(F)(F)F)cc1; 868.6
vinyl: C=CCC(=O)N=C; C=CCC(=O)[NH+]=C; 876.4
carbamoyl: C=NC(=O)CC(N)=O; C=[NH+]C(=O)CC(N)=O; 904.8
hydroxymethyl: C=NC(=O)CCO; C=[NH+]C(=O)CCO; 895.6
hydroxy: C=NC(=O)CO; C=[NH+]C(=O)CO; 867.4
difluoromethyl: C=NC(=O)CC(F)F; C=[NH+]C(=O)CC(F)F; 857.2
trifluoromethoxy: C=NC(=O)COC(F)(F)F; C=[NH+]C(=O)COC(F)(F)F; 845.2
H: C=NC(C)=O; C=[NH+]C(C)=O; 863.3
cyanomethyl: C=NC(=O)CCC#N; C=[NH+]C(=O)CCC#N; 858.7
trifluoromethyl: C=NC(=O)CC(F)(F)F; C=[NH+]C(=O)CC(F)(F)F; 840.1
formyl: C=NC(=O)CC=O; C=[NH+]C(=O)CC=O; 874.9
amino: C=NC(=O)CN; C=[NH+]C(=O)CN; 894.5
ethyl: C=NC(=O)CCC; C=[NH+]C(=O)CCC; 875.0
methoxy: C=NC(=O)COC; C=[NH+]C(=O)COC; 889.1
phenyl: C=NC(=O)Cc1ccccc1; C=[NH+]C(=O)Cc1ccccc1; 889.1
carboxymethyl: C=NC(=O)CCC(=O)O; C=[NH+]C(=O)CCC(=O)O; 896.8
dimethylphosphino: C=NC(=O)CP(C)C; C=[NH+]C(=O)CP(C)C; 890.5
methylthio: C=NC(=O)CSC; C=[NH+]C(=O)CSC; 859.6
ethynyl: C#CCC(=O)N=C; C#CCC(=O)[NH+]=C; 867.8
fluoro: C=NC(=O)CF; C=[NH+]C(=O)CF; 851.2
isopropenyl: C=NC(=O)CC(=C)C; C=[NH+]C(=O)CC(=C)C; 883.8
methyl: C=NC(=O)CC; C=[NH+]C(=O)CC; 876.3
4-aminophenyl: C=NC(=O)Cc1ccc(N)cc1; C=[NH+]C(=O)Cc1ccc(N)cc1; 905.7
fluoromethyl: C=NC(=O)CCF; C=[NH+]C(=O)CCF; 873.3
4-chlorophenyl: C=NC(=O)Cc1ccc(Cl)cc1; C=[NH+]C(=O)Cc1ccc(Cl)cc1; 878.3
chloromethyl: C=NC(=O)CCCl; C=[NH+]C(=O)CCCl; 868.2
methylsulfinyl: C=NC(=O)CS(C)=O; C=[NH+]C(=O)CS(C)=O; 897.6
4-nitrophenyl: C=NC(=O)Cc1ccc([N+](=O)[O-])cc1; C=[NH+]C(=O)Cc1ccc([N+](=O)[O-])cc1; 857.5